Calculated positions (Å), a relaxed molecule. Atoms in the order of the SMILES, hydrogens last

## CC(C)(C)C/C(C=O)=N\O

atom x y z
C1 -0.274 -1.707 0.032
C2 0.407 -0.462 0.595
C3 1.771 -0.846 1.161
C4 -0.454 0.127 1.710
C5 0.653 0.581 -0.518
C6 -0.581 1.128 -1.156
C7 -1.235 2.352 -0.631
O8 -0.781 3.006 0.279
N9 -1.172 0.702 -2.216
O10 -0.541 -0.397 -2.773
H11 -1.252 -1.470 -0.387
H12 0.327 -2.162 -0.754
H13 -0.417 -2.441 0.827
H14 2.275 0.021 1.591
H15 1.659 -1.595 1.946
H16 2.413 -1.264 0.384
H17 -0.023 1.048 2.101
H18 -0.540 -0.591 2.527
H19 -1.463 0.350 1.361
H20 1.277 0.134 -1.292
H21 1.188 1.426 -0.082
H22 -2.163 2.634 -1.152
H23 -1.074 -0.570 -3.553